Geometry (computed, gas phase, Å, at the energy minimum)

CN(C)C[C@@H](N)C=O, C5H12N2O:

20
C5H12N2O
C -0.4364 -1.3778 1.2744
H 1.1070 1.4502 -2.6821
N -1.0274 0.2742 -1.8548
H 0.4360 -1.2402 -1.4047
H -1.6702 0.2079 -1.0751
H -0.5675 1.9007 1.8407
H 0.5257 -1.6287 1.7462
H -0.5581 -2.0015 0.3912
H 0.5357 1.4974 -0.0791
H 1.5254 0.0844 0.3380
H 0.4776 0.7262 2.6672
C 0.2853 -0.1566 -1.4098
H -1.2876 0.5863 2.7755
N -0.5205 0.0285 0.9186
O 2.3740 -0.1219 -2.6027
C 1.3438 0.4355 -2.3137
C 0.5322 0.4072 -0.0091
C -0.4652 0.8524 2.1140
H -1.3735 -0.3042 -2.6065
H -1.2362 -1.6201 1.9716

Rotational constants (GHz): 3.620, 1.084, 1.027

COC(=O)n1nnnc1/N=C\c1c(C)cc(C=O)cc1O, C12H11N5O4:

32
C12H11N5O4
O 1.6476 2.6217 1.1972
H -0.9892 -1.4427 3.1821
H -2.3780 -1.5872 -5.2445
C -1.6605 -1.8041 -4.4638
C 1.0884 0.2652 1.1021
C 0.9555 1.5468 1.6516
C 0.1371 1.7237 2.7665
H 1.4923 2.7325 0.2393
N -0.3294 2.7963 -2.1439
H 0.3523 -2.2133 -0.0036
C 2.0337 -0.0188 -0.0045
C -1.4289 0.8716 4.4751
C 0.3958 -0.8328 1.6551
H -1.4448 1.9085 4.8542
H -0.7994 -2.3333 -4.8603
C -0.4331 -0.6253 2.7441
N 0.7523 2.3855 -1.4127
H 0.0495 2.7152 3.1905
C -0.5528 0.6483 3.3027
H -0.0912 -2.9148 1.5584
C -0.3918 -0.5777 -2.9742
N -0.8379 1.8336 -2.8039
C 0.8844 1.1029 -1.6431
C 0.5682 -2.2053 1.0648
O 0.1011 -1.5519 -2.4841
N 1.9293 0.3064 -1.2340
H -2.1144 -2.3845 -3.6663
N -0.0844 0.7268 -2.5145
H 2.9025 -0.6255 0.2384
H 1.5931 -2.5592 1.1917
O -2.0908 0.0076 5.0021
O -1.2563 -0.5162 -3.9625

Rotational constants (GHz): 0.508, 0.196, 0.175